Geometry, computed (gas phase, Å, at the energy minimum)

30
C12H13F3O2
C 0.545 -1.216 -2.468
H 2.220 -1.668 -3.761
H -1.064 -0.405 -1.303
C -1.233 1.096 2.421
C -1.731 -0.550 4.240
C 0.472 0.650 0.765
O 0.120 2.218 -2.260
F -2.784 -1.301 3.885
C 0.753 -0.558 1.398
H 0.280 -1.876 3.027
H -2.001 1.740 2.824
H 1.026 -1.555 -1.548
C 0.052 -0.942 2.535
C 1.218 1.077 -0.475
H -0.750 2.415 0.803
F -2.210 0.489 4.931
H 1.665 2.060 -0.340
C -0.527 1.473 1.287
H 2.219 -0.012 -3.164
H 1.529 -1.201 1.007
C -0.428 -0.084 -2.137
H -0.057 -2.048 -2.832
O -1.225 0.214 -3.252
C -0.940 -0.113 3.043
C 1.578 -0.824 -3.513
F -0.997 -1.287 5.081
H 2.013 0.362 -0.693
H 1.086 -0.491 -4.424
C 0.299 1.170 -1.676
H -1.128 1.164 -3.403

Structure: CC[C@H](O)C(=O)Cc1ccc(C(F)(F)F)cc1

24
C9H12O2S
O -1.226 -0.689 2.042
C 0.332 -1.436 -0.900
H 0.209 2.965 0.322
H 1.274 1.601 0.056
C -0.640 -2.239 -1.431
O -1.860 1.695 1.194
C -0.526 -0.287 1.136
C -0.759 1.099 0.558
C 0.482 1.981 0.704
H 1.533 -0.632 0.679
H -1.310 -2.833 -3.457
H 0.595 -1.297 -4.410
C 0.354 -1.464 -3.375
H -1.339 -2.794 -0.821
H 0.151 2.435 2.786
H 1.782 2.806 2.224
H -2.171 1.052 1.845
H 1.315 1.137 2.529
C 0.961 2.095 2.143
H -0.976 0.973 -0.509
H 0.609 -2.068 1.127
C -0.627 -2.257 -2.852
C 0.578 -1.145 0.551
S 1.261 -0.698 -2.142

Structure: CC[C@H](O)C(=O)Cc1cccs1

20
C6H12O2
C 1.155 -0.757 -1.181
O 0.322 -1.448 0.921
H 1.764 0.156 -1.193
C 0.376 -0.851 -2.485
C -0.275 1.415 2.328
C 0.231 -0.639 0.020
C -0.779 0.480 0.031
H -1.585 0.170 -0.641
H 1.076 -1.003 -3.302
H 1.782 -2.245 -0.167
O 1.986 -1.877 -1.038
H 0.555 0.728 2.488
H -0.193 0.057 -2.678
H -0.304 -1.701 -2.453
H -1.710 -0.120 1.860
H -0.698 1.658 3.301
H 0.121 2.335 1.896
H -0.330 1.365 -0.429
H -2.167 1.481 1.306
C -1.325 0.796 1.415

Structure: CCCC(=O)[C@H](C)O

23
C7H12O4
O 0.046 2.601 0.651
H -3.922 -2.102 -0.300
H -3.374 -0.499 0.176
C -3.121 -1.558 0.197
C -0.630 -1.100 0.206
H -1.829 -1.496 -1.524
C -1.783 -1.815 -0.483
H 0.193 0.986 1.898
C -0.651 0.391 0.017
H -3.095 -1.882 1.238
H 3.882 2.009 -1.594
O -1.381 0.963 -0.762
O 2.296 -0.100 0.973
C 1.742 0.853 0.485
C 3.596 1.277 -0.849
H 3.604 0.274 -1.269
H 4.264 1.312 0.006
C 0.315 1.255 0.847
H -0.616 -1.307 1.279
H -1.571 -2.884 -0.483
H 0.338 -1.452 -0.161
O 2.265 1.636 -0.452
H -0.567 2.640 -0.097

Structure: CCCC(=O)[C@H](O)C(=O)OC

21
C6H12O3
H -1.068 0.208 0.456
C 0.015 1.793 1.475
O -0.450 -1.074 -1.693
C -0.951 1.922 2.643
C -0.728 -2.277 -2.391
H 2.183 -0.296 -2.105
O 1.689 1.059 -0.674
H -1.980 1.755 2.322
H -0.718 -3.129 -1.705
H 0.147 -0.369 1.563
H 0.002 -2.444 -3.182
C -0.064 0.420 0.832
H -0.897 2.912 3.091
H -1.719 -2.169 -2.820
C 0.887 0.228 -0.311
O 1.860 -1.199 -1.973
H 0.868 -1.958 -0.399
H -0.198 2.550 0.721
C 0.811 -1.099 -1.078
H -0.724 1.191 3.419
H 1.036 1.975 1.809

Structure: CCCC(=O)[C@H](O)OC